## Geometry and vibrations of CC(C)c1cc(S(N)(=O)=O)c(CNC2CCCC2)c2ccccc12, C19H26N2O2S, calculated (gas phase, Å, at the energy minimum)

Harmonic vibrations (cm^-1): 18, 26, 32, 55, 66, 70, 86, 95, 113, 139, 159, 183, 189, 217, 230, 237, 244, 265, 280, 293, 303, 341, 353, 368, 388, 418, 430, 449, 469, 476, 498, 513, 523, 562, 570, 606, 619, 642, 654, 676, 696, 730, 753, 771, 780, 802, 807, 820, 833, 851, 876, 894, 900, 913, 919, 925, 927, 940, 943, 975, 980, 1000, 1002, 1021, 1024, 1049, 1060, 1063, 1085, 1094, 1107, 1120, 1141, 1152, 1171, 1182, 1195, 1202, 1206, 1213, 1224, 1236, 1251, 1255, 1278, 1286, 1306, 1317, 1319, 1335, 1350, 1353, 1357, 1361, 1372, 1378, 1400, 1404, 1408, 1423, 1424, 1453, 1485, 1486, 1490, 1494, 1501, 1502, 1505, 1513, 1522, 1527, 1546, 1561, 1601, 1614, 1635, 1661, 3032, 3038, 3038, 3039, 3047, 3050, 3053, 3062, 3071, 3094, 3104, 3107, 3109, 3114, 3119, 3120, 3121, 3129, 3184, 3196, 3208, 3218, 3224, 3283, 3484, 3573
Zero-point energy: 1124 kJ/mol
Entropy at 298.15 K (vibrations below 60 cm^-1 counted as 60): 659.7 J/(mol K)
Rotational constants (GHz): 0.293, 0.171, 0.120

50
CC(C)c1cc(S(N)(=O)=O)c(CNC2CCCC2)c2ccccc12 C19H26N2O2S
C -2.6248 0.9679 -2.3743
C -1.5412 0.3885 -4.4687
H 2.7647 -2.7626 2.1058
H -1.7233 0.4848 -5.5369
S -0.7923 2.7282 1.4739
N -1.4909 0.8296 -1.4545
C -0.1131 1.0875 1.4825
H -4.1823 -0.1538 -3.3313
N -0.3350 3.1874 -0.0301
H 5.0718 -0.4934 2.9991
C -1.8522 0.2450 -0.1580
H 4.2035 -1.0112 1.5483
H -0.7635 0.2666 -1.8846
C 1.9031 -2.6034 1.4758
C -0.6235 0.0726 0.6996
C -2.2117 -0.8786 -3.8803
C -2.1413 1.5748 -3.6889
C 1.4870 -3.6139 0.6491
H -1.4323 2.3857 -3.5290
H 3.7944 0.2676 5.0492
H -3.4185 -1.0671 -2.0426
C 2.9602 0.5222 4.3963
H -2.6893 -1.4868 -4.6454
H 1.3388 1.7534 2.8948
H -0.4599 0.3477 -4.3388
C -0.3097 -2.2355 -0.1648
H -1.4670 -1.5129 -3.3973
C 2.9152 -0.4518 3.2240
C 0.0878 -1.1681 0.6865
H -2.3636 -0.7154 -0.2514
H -0.7856 2.6001 -0.7418
H -1.1611 -2.1113 -0.8177
H 2.8868 -1.4589 3.6462
C 1.2339 -1.3515 1.5144
O -0.0662 3.5461 2.3934
H 0.0518 -4.2159 -0.8518
H -3.3622 1.5966 -1.8727
C -3.2255 -0.3609 -2.8489
O -2.2166 2.6523 1.6150
H -3.0003 1.9795 -4.2246
H -0.4978 4.1791 -0.1533
H 4.2551 0.6962 1.9797
C 4.1890 -0.3142 2.3848
H 2.0172 -4.5555 0.6375
C 0.3719 -3.4239 -0.1897
C 1.6890 -0.2857 2.3511
H 3.1126 1.5475 4.0588
H -2.5460 0.9258 0.3279
C 1.0201 0.9106 2.3010
H 2.0429 0.4890 4.9825